**Geometry of C=C(C)[C@@](N)(O)CC=O, C6H11NO2 (computed, gas phase, Å, at the energy minimum)**

20
C6H11NO2
C 0.128 -0.441 0.146
H 0.414 1.575 0.921
H 0.168 -1.387 -2.387
C 1.959 0.399 1.718
H -1.224 2.010 -0.522
C 1.016 0.724 0.598
N -0.767 -0.789 1.233
H -2.265 1.272 -1.735
H 1.468 -1.772 0.508
H 2.567 1.244 2.082
H -2.403 0.815 -0.026
H -1.378 -1.536 0.926
C -1.708 1.079 -0.821
C -0.552 -0.599 -2.238
H -0.231 -1.140 2.016
O 2.093 -0.697 2.218
H 1.624 1.066 -0.244
O 0.959 -1.517 -0.269
H -1.159 -0.287 -3.077
C -0.708 -0.017 -1.048

Rotational constants (GHz): 2.945, 1.127, 1.035